# Dissociation curves of c1ccccc1 and O=C=O, C···C (calculated, gas phase, molecules kept rigid in the shapes that they have in contact, zero with the same shapes far apart, from a machine-learned potential, ±0.1 kcal/mol)

distance (Å)	interaction energy (kcal/mol)
2.88	-1.0
3.08	-2.2
3.28	-2.5
3.48	-2.3
3.68	-2.0
3.98	-1.5
4.28	-1.1
4.78	-0.7
5.28	-0.4
6.28	-0.2
7.28	-0.1
9.28	0.0